## Effects of one substituent, computed (gas phase, 298.15 K, from a machine-learned potential, ±0.02 eV)

### Deprotonation enthalpy

| substituent | molecule | product | deprotonation enthalpy (eV) |
| --- | --- | --- | --- |
| cyano | N#CCC(=O)OC(=O)CC#N | N#C[CH-]C(=O)OC(=O)CC#N | 13.719 |
| dihydroxyboryl | N#CCC(=O)OC(=O)CB(O)O | N#C[CH-]C(=O)OC(=O)CB(O)O | 13.764 |
| hydroxy | N#CCC(=O)OC(=O)CO | N#C[CH-]C(=O)OC(=O)CO | 13.904 |
| 4-chlorophenyl | N#CCC(=O)OC(=O)Cc1ccc(Cl)cc1 | N#C[CH-]C(=O)OC(=O)Cc1ccc(Cl)cc1 | 14.010 |
| 2-thienyl | N#CCC(=O)OC(=O)Cc1cccs1 | N#C[CH-]C(=O)OC(=O)Cc1cccs1 | 14.088 |
| dimethylphosphino | CP(C)CC(=O)OC(=O)CC#N | CP(C)CC(=O)OC(=O)[CH-]C#N | 14.138 |
| H | CC(=O)OC(=O)CC#N | CC(=O)OC(=O)[CH-]C#N | 14.177 |
| aminomethyl | N#CCC(=O)OC(=O)CCN | N#C[CH-]C(=O)OC(=O)CCN | 14.236 |

### Proton affinity

| substituent | molecule | product | proton affinity (eV) |
| --- | --- | --- | --- |
| chloromethyl | O=CC(O)CC(=O)CCCl | O=CC(O)CC(=[OH+])CCCl | 8.695 |
| H | CC(=O)CC(O)C=O | CC(=[OH+])CC(O)C=O | 8.761 |
| phenoxy | O=CC(O)CC(=O)COc1ccccc1 | O=CC(O)CC(=[OH+])COc1ccccc1 | 8.819 |
| dimethylphosphino | CP(C)CC(=O)CC(O)C=O | CP(C)CC(=[OH+])CC(O)C=O | 9.040 |
| 4-aminophenyl | Nc1ccc(CC(=O)CC(O)C=O)cc1 | Nc1ccc(CC(=[OH+])CC(O)C=O)cc1 | 9.186 |
| trimethylsilyl | C[Si](C)(C)CC(=O)CC(O)C=O | C[Si](C)(C)CC(=[OH+])CC(O)C=O | 9.203 |